Conformers of Cl/C=C/C=C/Br, calculated (gas phase, atoms numbered as in the SMILES, hydrogens last, ±0.1 kcal/mol):

conformer  shape             ΔE (kcal/mol)
1          C2-C3-C4-C5 180°  0.00
2          C2-C3-C4-C5 39°   2.84